**Enthalpies of homolysis (computed, gas phase, 298.15 K, machine-learned potential, ±0.5 kcal/mol)**

COC=CC[N+](=O)[O-]:

bond,radicals formed,enthalpy of homolysis (kcal/mol)
C-N,[CH2]C=COC + O=[N+][O-],46.7
C-O,methyl radical ([CH3]) + [O]C=CC[N+](=O)[O-],64.0
C-H,COC=C[CH][N+](=O)[O-] + hydrogen atom ([H]),82.3
C-H,[CH2]OC=CC[N+](=O)[O-] + hydrogen atom ([H]),99.4
C-O,methoxy radical (C[O]) + [CH]=CC[N+](=O)[O-],102.4
C-C,[CH]=COC + [CH2][N+](=O)[O-],102.5
C-H,CO[C]=CC[N+](=O)[O-] + hydrogen atom ([H]),109.7
C-H,COC=[C]C[N+](=O)[O-] + hydrogen atom ([H]),112.7

COC=CCc1ccc(OC)cc1:

bond,radicals formed,enthalpy of homolysis (kcal/mol)
C-O,methyl radical ([CH3]) + COc1ccc(CC=C[O])cc1,60.0
C-O,COC=CCc1ccc([O])cc1 + methyl radical ([CH3]),63.5
C-H,COC=C[CH]c1ccc(OC)cc1 + hydrogen atom ([H]),81.4
C-C,[CH2]C=COC + COc1cc[c]cc1,88.4
C-C,[CH]=COC + [CH2]c1ccc(OC)cc1,88.9
C-H,[CH2]Oc1ccc(CC=COC)cc1 + hydrogen atom ([H]),97.4
C-H,[CH2]OC=CCc1ccc(OC)cc1 + hydrogen atom ([H]),98.2
C-O,methoxy radical (C[O]) + [CH]=CCc1ccc(OC)cc1,100.5
C-O,COC=CCc1cc[c]cc1 + methoxy radical (C[O]),101.6
C-H,CO[C]=CCc1ccc(OC)cc1 + hydrogen atom ([H]),109.6
C-H,COC=[C]Cc1ccc(OC)cc1 + hydrogen atom ([H]),110.2
C-H,COC=CCc1c[c]c(OC)cc1 + hydrogen atom ([H]),112.6
C-H,COC=CCc1[c]cc(OC)cc1 + hydrogen atom ([H]),112.7

COCC=CC(C)(C)C:

bond,radicals formed,enthalpy of homolysis (kcal/mol)
C-O,methoxy radical (C[O]) + [CH2]C=CC(C)(C)C,71.0
C-C,COCC=C[C](C)C + methyl radical ([CH3]),73.3
C-H,CO[CH]C=CC(C)(C)C + hydrogen atom ([H]),81.4
C-O,methyl radical ([CH3]) + CC(C)(C)C=CC[O],83.7
C-H,[CH2]OCC=CC(C)(C)C + hydrogen atom ([H]),96.0
C-C,[CH2]OC + [CH]=CC(C)(C)C,96.8
C-C,[CH]=CCOC + tert-butyl radical (C[C](C)C),98.3
C-H,[CH2]C(C)(C)C=CCOC + hydrogen atom ([H]),102.8
C-H,COCC=[C]C(C)(C)C + hydrogen atom ([H]),108.2
C-H,COC[C]=CC(C)(C)C + hydrogen atom ([H]),109.1

COCC=CC=[N+]=[N-]:

bond,radicals formed,enthalpy of homolysis (kcal/mol)
C-O,methoxy radical (C[O]) + [CH2]C=CC=[N+]=[N-],63.6
C-H,CO[CH]C=CC=[N+]=[N-] + hydrogen atom ([H]),74.7
C-O,methyl radical ([CH3]) + [N-]=[N+]=CC=CC[O],83.3
C-H,COCC=[C]C=[N+]=[N-] + hydrogen atom ([H]),92.1
C-H,COCC=C[C]=[N+]=[N-] + hydrogen atom ([H]),92.3
C-H,[CH2]OCC=CC=[N+]=[N-] + hydrogen atom ([H]),95.9
C-C,[CH2]OC + [CH]=CC=[N+]=[N-],98.2
C-C,[CH]=CCOC + [CH]=[N+]=[N-],102.7
C-H,COC[C]=CC=[N+]=[N-] + hydrogen atom ([H]),110.3